Bond strengths of CC(C)(C)CNS(=O)(=O)c1cccc(C=O)c1, calculated (gas phase, 298.15 K, ±3 kJ/mol)

bond,radicals formed,bond dissociation enthalpy (kJ/mol)
N-S,CC(C)(C)C[NH] + O=Cc1cccc([S](=O)=O)c1,314
C-C,C[C](C)C + [CH2]NS(=O)(=O)c1cccc(C=O)c1,350
C-S,CC(C)(C)CN[S](=O)=O + O=Cc1c[c]ccc1,353
C-C,[CH3] + C[C](C)CNS(=O)(=O)c1cccc(C=O)c1,368
C-H,CC(C)(C)CNS(=O)(=O)c1cccc([C]=O)c1 + [H],383
C-N,[CH2]C(C)(C)C + [NH]S(=O)(=O)c1cccc(C=O)c1,394
C-H,CC(C)(C)[CH]NS(=O)(=O)c1cccc(C=O)c1 + [H],398
C-C,CC(C)(C)CNS(=O)(=O)c1c[c]ccc1 + [CH]=O,412
N-H,CC(C)(C)C[N]S(=O)(=O)c1cccc(C=O)c1 + [H],420
C-H,[CH2]C(C)(C)CNS(=O)(=O)c1cccc(C=O)c1 + [H],426
C-H,CC(C)(C)CNS(=O)(=O)c1c[c]cc(C=O)c1 + [H],474
C-H,CC(C)(C)CNS(=O)(=O)c1cc[c]c(C=O)c1 + [H],477
C-H,CC(C)(C)CNS(=O)(=O)c1[c]ccc(C=O)c1 + [H],478
C-H,CC(C)(C)CNS(=O)(=O)c1[c]c(C=O)ccc1 + [H],480